Calculated positions (Å), molecules relaxed and distorted. Atoms in the order of the SMILES, hydrogens last

FC(F)(F)OC[C@H](Br)c1ccc(C(F)(F)F)cc1:

Relaxed:
atom x y z
F1 -3.407 -1.360 -0.312
C2 -2.624 -2.437 -0.435
F3 -3.206 -3.416 0.265
F4 -2.595 -2.790 -1.706
O5 -1.367 -2.202 -0.035
C6 -1.229 -1.842 1.348
C7 0.214 -1.411 1.513
Br8 0.466 -1.067 3.421
C9 0.589 -0.215 0.694
C10 1.620 -0.320 -0.233
C11 1.959 0.761 -1.040
C12 1.259 1.952 -0.915
C13 1.644 3.138 -1.749
F14 2.506 3.935 -1.101
F15 0.584 3.890 -2.064
F16 2.233 2.776 -2.892
C17 0.229 2.072 0.015
C18 -0.103 0.991 0.815
H19 -1.908 -1.025 1.590
H20 -1.449 -2.702 1.977
H21 0.872 -2.245 1.288
H22 2.157 -1.253 -0.335
H23 2.756 0.674 -1.762
H24 -0.310 3.003 0.106
H25 -0.893 1.091 1.547

281.8 kJ/mol higher:
atom x y z
F1 -3.407 -1.360 -0.312
C2 -2.624 -2.437 -0.435
F3 -3.206 -3.416 0.265
F4 -2.595 -2.790 -1.706
O5 -1.367 -2.202 -0.035
C6 -1.229 -1.842 1.348
C7 0.214 -1.411 1.513
Br8 0.466 -1.067 3.421
C9 0.589 -0.215 0.694
C10 1.620 -0.320 -0.233
C11 1.720 0.787 -0.823
C12 1.259 1.952 -0.915
C13 1.644 3.138 -1.749
F14 2.506 3.935 -1.101
F15 0.584 3.890 -2.064
F16 2.233 2.776 -2.892
C17 0.229 2.072 0.015
C18 -0.103 0.991 0.815
H19 -1.908 -1.025 1.590
H20 -1.449 -2.702 1.977
H21 0.872 -2.245 1.288
H22 2.157 -1.253 -0.335
H23 2.756 0.674 -1.762
H24 -0.310 3.003 0.106
H25 -0.893 1.091 1.547

C[Si](C)(C)/C=C/C=N\CC(=O)O:

Relaxed:
atom x y z
C1 -1.472 1.369 -1.552
Si2 -0.265 2.182 -0.387
C3 -1.153 3.325 0.790
C4 1.033 3.127 -1.337
C5 0.586 0.849 0.617
C6 0.374 -0.469 0.462
C7 1.071 -1.463 1.275
N8 0.971 -2.733 1.207
C9 0.081 -3.338 0.229
C10 0.137 -4.857 0.330
O11 -0.517 -5.568 -0.381
O12 0.966 -5.322 1.267
H13 -2.234 0.806 -1.011
H14 -0.971 0.688 -2.241
H15 -1.984 2.124 -2.151
H16 -1.898 2.788 1.378
H17 -0.455 3.798 1.481
H18 -1.665 4.119 0.243
H19 1.585 2.470 -2.010
H20 0.572 3.913 -1.939
H21 1.749 3.599 -0.665
H22 1.305 1.136 1.384
H23 -0.327 -0.827 -0.284
H24 1.756 -1.068 2.023
H25 -0.958 -3.042 0.380
H26 0.355 -3.074 -0.793
H27 1.357 -4.533 1.688

768.4 kJ/mol higher:
atom x y z
C1 -1.557 1.334 -1.451
Si2 -0.201 2.104 -0.332
C3 -1.116 3.411 0.752
C4 0.968 3.153 -1.460
C5 0.526 0.801 0.643
C6 0.373 -0.463 0.523
C7 1.160 -1.532 1.228
N8 0.923 -2.669 1.258
C9 0.000 -3.294 0.251
C10 0.102 -4.799 0.298
O11 -0.370 -5.624 -0.374
O12 0.954 -5.353 1.292
H13 -2.162 0.817 -0.960
H14 -0.970 0.763 -2.277
H15 -2.073 2.135 -2.115
H16 -1.961 2.771 1.323
H17 -0.466 3.778 1.528
H18 -1.690 4.202 0.212
H19 1.512 2.516 -1.807
H20 0.651 3.835 -1.721
H21 1.765 3.478 -0.667
H22 1.452 1.094 1.386
H23 -0.318 -0.820 -0.278
H24 1.834 -1.117 2.078
H25 -0.924 -3.090 0.436
H26 0.247 -3.106 -0.782
H27 1.373 -4.285 1.574

CP(C)c1ccc(Cl)o1:

Relaxed:
atom x y z
C1 1.957 -1.171 0.147
P2 1.268 0.409 0.785
C3 1.622 1.483 -0.663
C4 -0.488 0.099 0.513
C5 -1.553 0.211 1.354
C6 -2.721 -0.169 0.622
C7 -2.268 -0.487 -0.615
Cl8 -3.079 -1.024 -2.004
O9 -0.933 -0.339 -0.721
H10 3.043 -1.083 0.101
H11 1.709 -1.978 0.835
H12 1.574 -1.411 -0.843
H13 2.700 1.626 -0.732
H14 1.158 2.457 -0.516
H15 1.257 1.048 -1.593
H16 -1.502 0.532 2.379
H17 -3.742 -0.205 0.953

567.7 kJ/mol higher:
atom x y z
C1 2.006 -1.267 0.165
P2 1.357 0.466 0.814
C3 1.583 1.508 -0.791
C4 -0.476 0.329 0.310
C5 -1.590 0.270 1.313
C6 -2.656 -0.181 0.729
C7 -2.419 -0.485 -0.650
Cl8 -2.984 -0.958 -2.076
O9 -1.059 -0.351 -0.779
H10 3.134 -1.193 0.206
H11 1.735 -1.855 0.788
H12 1.622 -1.466 -0.874
H13 2.696 1.795 -0.616
H14 1.219 2.172 -0.448
H15 1.298 1.143 -1.690
H16 -1.465 0.252 2.300
H17 -3.761 -0.210 0.960

C/N=C(/CN)CNC(C)=O:

608.1 kJ/mol higher:
atom x y z
C1 1.901 -0.513 1.697
N2 0.953 0.653 1.940
C3 0.531 1.210 0.850
C4 -0.790 2.093 1.022
N5 -1.997 1.726 0.413
C6 0.670 0.692 -0.504
N7 -0.087 -0.191 -1.311
C8 0.043 -1.652 -1.266
C9 -0.964 -2.478 -1.905
O10 1.418 -1.755 -1.487
H11 1.957 -0.976 0.720
H12 1.652 -1.267 2.345
H13 2.788 -0.038 2.229
H14 -0.428 2.997 0.636
H15 -0.851 2.326 2.326
H16 -2.453 2.481 0.508
H17 -2.539 0.963 0.862
H18 0.796 1.648 -1.215
H19 1.605 0.461 -0.622
H20 -1.205 0.031 -1.159
H21 -1.959 -1.986 -1.958
H22 -0.499 -2.690 -2.894
H23 -0.894 -3.265 -1.247

Relaxed:
atom x y z
C1 1.916 -0.492 1.789
N2 0.899 0.541 1.900
C3 0.393 1.071 0.861
C4 -0.680 2.110 1.055
N5 -1.927 1.641 0.430
C6 0.719 0.747 -0.589
N7 -0.193 -0.238 -1.134
C8 0.202 -1.499 -1.441
C9 -0.896 -2.422 -1.908
O10 1.361 -1.872 -1.352
H11 2.023 -0.940 0.800
H12 1.669 -1.278 2.500
H13 2.869 -0.069 2.104
H14 -0.386 3.028 0.544
H15 -0.769 2.319 2.121
H16 -2.591 2.401 0.368
H17 -2.351 0.941 1.029
H18 0.640 1.665 -1.174
H19 1.724 0.353 -0.702
H20 -1.167 0.006 -1.129
H21 -1.864 -1.932 -1.978
H22 -0.621 -2.823 -2.881
H23 -0.963 -3.256 -1.212

CS(=O)(=O)/C=C/OCS:

Relaxed:
atom x y z
C1 2.238 -1.218 -0.998
S2 1.922 0.435 -0.462
O3 2.830 0.720 0.609
O4 1.885 1.273 -1.626
C5 0.318 0.351 0.211
C6 -0.676 0.955 -0.450
O7 -1.957 1.074 -0.073
C8 -2.322 0.533 1.184
S9 -2.444 -1.267 1.221
H10 1.541 -1.475 -1.789
H11 2.142 -1.889 -0.149
H12 3.262 -1.223 -1.368
H13 0.235 -0.162 1.156
H14 -0.489 1.439 -1.398
H15 -1.594 0.817 1.944
H16 -3.284 0.972 1.419
H17 -3.607 -1.336 0.567

422.4 kJ/mol higher:
atom x y z
C1 2.214 -1.067 -1.154
S2 1.958 0.438 -0.389
O3 2.783 0.756 0.684
O4 1.815 1.384 -1.696
C5 0.302 0.348 0.204
C6 -0.775 0.956 -0.375
O7 -1.933 0.940 -0.136
C8 -2.343 0.555 1.198
S9 -2.373 -1.350 1.263
H10 1.586 -1.373 -1.753
H11 2.224 -1.897 -0.135
H12 3.226 -1.264 -1.297
H13 0.299 -0.297 1.033
H14 -0.452 1.414 -1.471
H15 -1.575 0.921 1.904
H16 -3.200 0.844 1.419
H17 -3.611 -1.412 0.594

CC(=O)Oc1cnco1:

Relaxed:
atom x y z
C1 -1.147 -1.270 2.174
C2 -0.141 -0.916 1.128
O3 0.944 -1.394 0.977
O4 -0.642 0.076 0.323
C5 0.131 0.533 -0.688
C6 1.356 0.302 -1.210
N7 1.518 1.167 -2.295
C8 0.420 1.834 -2.348
O9 -0.491 1.506 -1.394
H10 -0.745 -2.058 2.800
H11 -1.376 -0.392 2.773
H12 -2.069 -1.599 1.700
H13 2.107 -0.395 -0.901
H14 0.134 2.605 -3.038

370.4 kJ/mol higher:
atom x y z
C1 -1.235 -1.236 2.204
C2 -0.188 -0.817 1.169
O3 1.004 -1.512 0.891
O4 -0.539 0.122 0.358
C5 0.121 0.340 -0.666
C6 1.333 0.364 -1.273
N7 1.381 1.292 -2.317
C8 0.280 1.863 -2.396
O9 -0.515 1.401 -1.453
H10 -0.770 -2.152 2.797
H11 -1.237 -0.189 2.767
H12 -2.149 -1.316 1.771
H13 2.173 -0.423 -0.943
H14 0.178 2.629 -2.947

CC(=O)C/C=C(\c1ccc(C)cc1)C1CC1:

Relaxed:
atom x y z
C1 -2.365 -2.148 0.006
C2 -1.555 -2.722 -1.128
O3 -2.042 -3.424 -1.985
C4 -0.084 -2.337 -1.154
C5 0.032 -1.022 -1.872
C6 0.290 0.172 -1.317
C7 0.645 0.337 0.117
C8 -0.098 1.188 0.941
C9 0.234 1.349 2.280
C10 1.326 0.684 2.838
C11 1.700 0.893 4.278
C12 2.075 -0.151 2.011
C13 1.742 -0.322 0.672
C14 0.226 1.441 -2.092
C15 -1.092 2.172 -2.227
C16 -0.441 1.549 -3.430
H17 -2.112 -1.100 0.163
H18 -3.426 -2.265 -0.193
H19 -2.107 -2.682 0.922
H20 0.456 -3.115 -1.692
H21 0.293 -2.263 -0.136
H22 -0.191 -1.061 -2.931
H23 -0.944 1.721 0.529
H24 -0.364 2.003 2.902
H25 0.814 0.941 4.910
H26 2.244 1.830 4.403
H27 2.335 0.088 4.639
H28 2.932 -0.673 2.418
H29 2.345 -0.966 0.045
H30 1.081 2.089 -1.942
H31 -1.966 1.672 -1.836
H32 -1.092 3.247 -2.136
H33 -0.910 0.671 -3.847
H34 0.015 2.204 -4.154

39.5 kJ/mol higher:
atom x y z
C1 -2.366 -2.116 -0.025
C2 -1.558 -2.720 -1.183
O3 -2.078 -3.473 -1.961
C4 -0.093 -2.338 -1.158
C5 0.076 -1.029 -1.885
C6 0.283 0.162 -1.348
C7 0.624 0.353 0.116
C8 -0.108 1.189 0.939
C9 0.221 1.334 2.266
C10 1.370 0.670 2.832
C11 1.704 0.882 4.251
C12 2.070 -0.170 2.006
C13 1.709 -0.344 0.690
C14 0.250 1.429 -2.113
C15 -1.087 2.171 -2.214
C16 -0.443 1.521 -3.434
H17 -2.067 -1.105 0.140
H18 -3.437 -2.272 -0.183
H19 -2.107 -2.716 0.907
H20 0.465 -3.098 -1.711
H21 0.299 -2.238 -0.112
H22 -0.196 -1.065 -2.948
H23 -0.932 1.698 0.514
H24 -0.399 2.017 2.909
H25 0.808 0.940 4.918
H26 2.268 1.827 4.407
H27 2.338 0.073 4.640
H28 2.922 -0.686 2.400
H29 2.328 -0.963 0.033
H30 1.128 2.071 -1.912
H31 -1.983 1.653 -1.804
H32 -1.086 3.249 -2.109
H33 -0.923 0.639 -3.851
H34 -0.001 2.193 -4.164